Reaction energies (calculated, isolated molecules, 298.15 K, ±4 kJ/mol):

reaction: type, ΔH (kJ/mol), Gibbs energy of reaction (kJ/mol)
- NCc1ncccc1-c1ccccc1 + ClCl -> NCc1ncccc1-c1ccccc1Cl + Cl: chlorination of the aromatic ring, -120.6, -119.1
- NCc1ncccc1-c1ccccc1 + O[N+](=O)[O-] -> NCc1nc([N+](=O)[O-])ccc1-c1ccccc1 + O: nitration of the aromatic ring with nitric acid, -125.4, -117.6